Calculated reaction thermochemistry (gas phase, 298.15 K, ±0.03 eV)

reaction	type	ΔH (eV)
CN(C)C1CCC(O)CC1C(C)(C)C -> CN(C)C1CCC=CC1C(C)(C)C + O	loss of water	0.466
CN(C)C1CCC(O)CC1C(C)(C)C + ClCl -> CN(C)C1(Cl)CCC(O)CC1C(C)(C)C + Cl	chlorination of a saturated carbon	-1.159
CN(C)C1CCC(O)CC1C(C)(C)C -> CN(C)C1CC=CCC1C(C)(C)C + O	loss of water	0.480
CN(C)C1CCC(O)CC1C(C)(C)C + C -> CC(C)C + CC1CC(O)CCC1N(C)C	exchange of groups with methane	0.015